Calculated molecules in contact (gas phase, best geometry found, against the relaxed molecules far apart, machine-learned potential, ±0.1 kcal/mol)

| pair | interaction energy (kcal/mol) | closest contact |
| --- | --- | --- |
| acetylene, C#C with indole, c1ccc2[nH]ccc2c1 | -3.5 | C···H 2.50 Å |
| C=C/C=C/[SiH3] with fluorobenzene, Fc1ccccc1 | -3.7 | H···H 2.76 Å |
| CC1C=C1 with acetamide, CC(N)=O | -4.1 | H···O 2.35 Å |
| CB(C)C[SiH3] with phenol, Oc1ccccc1 | -4.2 | H···H 2.36 Å |
| C=CCN with tetrahydrofuran, C1CCOC1 | -4.5 | H···O 2.17 Å |
| [SiH3]CCBr with c1cnc[nH]1 | -5.2 | H···N 2.62 Å |
| CN(C)/C=C/Cl with c1cnc[nH]1 | -6.4 | Cl···H 2.58 Å |
| C=C(O)CBr with phenol, Oc1ccccc1 | -7.1 | H···O 1.88 Å |
| methylamine, CN with N-methylacetamide, CNC(C)=O | -7.3 | N···H 2.05 Å |
| FC/C=C/CBr with phenol, Oc1ccccc1 | -7.3 | Br···H 2.66 Å |
| C=CC=N with acetamide, CC(N)=O | -7.7 | N···H 2.07 Å |
| N[SiH2]CCCO with aniline, Nc1ccccc1 | -8.2 | H···N 1.95 Å |

20
C#C and c1ccc2[nH]ccc2c1, interaction energy -3.5 kcal/mol
C 3.8295 -0.5508 -0.8078
C 3.8184 -0.0389 0.2816
H 3.8429 -1.0082 -1.7669
H 3.8068 0.4071 1.2461
C -2.3924 -1.2882 1.0254
C -1.1034 -1.8458 1.1125
C -0.0023 -1.1957 0.5842
C -0.2228 0.0353 -0.0363
N 0.6649 0.8910 -0.6410
C -0.0180 1.9897 -1.1088
C -1.3479 1.8622 -0.8221
C -1.5065 0.6155 -0.1332
C -2.6035 -0.0685 0.4099
H -3.2287 -1.8275 1.4472
H -0.9717 -2.8009 1.6012
H 0.9889 -1.6228 0.6483
H 1.6563 0.7429 -0.7007
H 0.5056 2.7816 -1.6152
H -2.1181 2.5705 -1.0722
H -3.5982 0.3513 0.3479

25
C=C/C=C/[SiH3] and Fc1ccccc1, interaction energy -3.7 kcal/mol
C 1.7480 -1.4256 -1.8819
C 0.8088 -2.1016 -1.2091
C 0.2785 -1.6684 0.0739
C -0.6801 -2.3274 0.7511
Si -1.3307 -1.7799 2.3958
H 2.1542 -0.5024 -1.4899
H 2.1242 -1.7770 -2.8313
H 0.4065 -3.0219 -1.6180
H 0.7017 -0.7533 0.4805
H -1.0720 -3.2338 0.2952
H -0.6317 -0.5433 2.7978
H -1.0864 -2.8221 3.4153
H -2.7851 -1.5355 2.3443
F -2.3663 1.0546 0.7179
C -1.2108 1.5150 0.2093
C -0.9922 1.4020 -1.1512
C 0.2116 1.8693 -1.6665
C 1.1675 2.4309 -0.8263
C 0.9187 2.5290 0.5390
C -0.2818 2.0699 1.0709
H -1.7449 0.9491 -1.7787
H 0.4028 1.7858 -2.7266
H 2.1009 2.7919 -1.2332
H 1.6584 2.9647 1.1952
H -0.5001 2.1301 2.1264

19
CC1C=C1 and CC(N)=O, interaction energy -4.1 kcal/mol
C 1.1324 -1.6457 -2.6701
C 2.0352 -0.8296 -1.7759
C 1.9936 -0.9651 -0.2808
C 1.4778 0.1284 -0.7569
H 1.5920 -2.6008 -2.9287
H 0.9190 -1.1178 -3.6003
H 0.1842 -1.8488 -2.1723
H 2.9909 -0.5749 -2.2289
H 2.2466 -1.5757 0.5667
H 0.9665 1.0606 -0.5811
C -2.3975 1.7966 2.3654
C -1.3567 1.3186 1.3834
N -1.1128 -0.0169 1.3904
O -0.7587 2.0861 0.6505
H -1.8873 2.1678 3.2530
H -2.9446 2.6212 1.9198
H -3.0890 1.0114 2.6631
H -1.6053 -0.6332 2.0055
H -0.3864 -0.3822 0.7973